# Computed reaction thermochemistry (isolated molecules, 298.15 K, ±0.02 to 0.05 eV)

reaction: type; reaction enthalpy (eV); ΔG (eV); log10 K
- C=CCOC(=O)CCN + hydrogen bromide (Br) → CC(Br)COC(=O)CCN: addition of hydrogen bromide to the C=C bond; -0.841; -0.358; 6.1
- C=CCOC(=O)CCN + chlorine (ClCl) → C=CCOC(=O)C(Cl)CN + hydrogen chloride (Cl): chlorination of a saturated carbon; -1.151; -1.126; 19.0
- C=CCOC(=O)CCN + chlorine (ClCl) → C=CCOC(=O)CC(N)Cl + hydrogen chloride (Cl): chlorination of a saturated carbon; -1.512; -1.468; 24.8
- C=CCOC(=O)CCN + hydrogen ([H][H]) → CCCOC(=O)CCN: hydrogenation of the C=C bond; -1.377; -0.997; 16.8
- C=CCOC(=O)CCN + bromine (BrBr) → NCCC(=O)OCC(Br)CBr: addition of bromine to the C=C bond; -1.268; -0.742; 12.5
- C=CCOC(=O)CCN + water (O) → NCCC(=O)OCCCO: addition of water to the C=C bond; -0.444; 0.051; -0.9
- C=CCOC(=O)CCN + hydrogen chloride (Cl) → NCCC(=O)OCCCCl: addition of hydrogen chloride to the C=C bond; -0.711; -0.227; 3.8
- C=CCOC(=O)CCN + methane (C) → ethylene (C=C) + CCOC(=O)CCN: exchange of groups with methane; 0.142; 0.110; -1.9
- C=CCOC(=O)CCO + water (O) → O=C(CCO)OCCCO: addition of water to the C=C bond; -0.423; 0.085; -1.4
- C=CCOC(=O)CCO → C=CCOC(=O)C=C + water (O): loss of water; 0.457; -0.032; 0.5
- C=CCOC(=O)CCO + methane (C) → C=CCOC=O + 1-propanol (CCCO): exchange of groups with methane; 0.518; 0.413; -7.0
- C=CCOC(=O)CCO + 1,3-butadiene (C=CC=C) → O=C(CCO)OCC1CC=CCC1: Diels-Alder reaction with 1,3-butadiene; -1.782; -1.123; 19.0
- C=CCOC(=O)CCO + hydrogen bromide (Br) → O=C(CCO)OCCCBr: addition of hydrogen bromide to the C=C bond; -0.768; -0.297; 5.0
- C=CCOC(=O)CCO + hydrogen ([H][H]) → CCCOC(=O)CCO: hydrogenation of the C=C bond; -1.383; -1.004; 17.0
- C=CCOC(=O)CCO + hydrogen chloride (Cl) → CC(Cl)COC(=O)CCO: addition of hydrogen chloride to the C=C bond; -0.780; -0.296; 5.0
- C=CCOC(=O)CCO + water (O) → CC(O)COC(=O)CCO: addition of water to the C=C bond; -0.582; -0.086; 1.5
- C=CCOC(=O)CF + 1,3-butadiene (C=CC=C) → O=C(CF)OCC1CC=CCC1: Diels-Alder reaction with 1,3-butadiene; -1.784; -1.141; 19.3
- C=CCOC(=O)CF + water (O) → CC(O)COC(=O)CF: addition of water to the C=C bond; -0.627; -0.140; 2.4
- C=CCOC(=O)CF + hydrogen bromide (Br) → CC(Br)COC(=O)CF: addition of hydrogen bromide to the C=C bond; -0.854; -0.379; 6.4
- C=CCOC(=O)CF + hydrogen ([H][H]) → CCCOC(=O)CF: hydrogenation of the C=C bond; -1.378; -1.007; 17.0
- C=CCOC(=O)CF + methane (C) → C=CCOC(C)=O + fluoromethane (CF): exchange of groups with methane; 0.008; -0.060; 1.0
- C=CCOC(=O)CF + chlorine (ClCl) → C=CC(Cl)OC(=O)CF + hydrogen chloride (Cl): chlorination of a saturated carbon; -1.271; -1.245; 21.1
- C=CCOC(=O)CF + chlorine (ClCl) → C=CCOC(=O)C(F)Cl + hydrogen chloride (Cl): chlorination of a saturated carbon; -1.169; -1.132; 19.1
- C=CCOC(=O)CF + hydrogen chloride (Cl) → O=C(CF)OCCCCl: addition of hydrogen chloride to the C=C bond; -0.710; -0.236; 4.0
- C=CCOC(=O)CN(C)C + hydrogen chloride (Cl) → CN(C)CC(=O)OCCCCl: addition of hydrogen chloride to the C=C bond; -0.706; -0.226; 3.8
- C=CCOC(=O)CN(C)C + methane (C) → ethylene (C=C) + CCOC(=O)CN(C)C: exchange of groups with methane; 0.146; 0.103; -1.7
- C=CCOC(=O)CN(C)C + hydrogen bromide (Br) → CC(Br)COC(=O)CN(C)C: addition of hydrogen bromide to the C=C bond; -0.871; -0.389; 6.6
- C=CCOC(=O)CN(C)C + methane (C) → C=CCOC(C)=O + trimethylamine (CN(C)C): exchange of groups with methane; 0.069; -0.021; 0.4
- C=CCOC(=O)CN(C)C + water (O) → allyl alcohol (C=CCO) + CN(C)CC(=O)O: hydrolysis of the C(=O)-O bond; 0.116; 0.068; -1.1
- C=CCOC(=O)CN(C)C + bromine (BrBr) → CN(C)CC(=O)OCC(Br)CBr: addition of bromine to the C=C bond; -1.260; -0.739; 12.5
- C=CCOC(=O)CN(C)C + 1,3-butadiene (C=CC=C) → CN(C)CC(=O)OCC1CC=CCC1: Diels-Alder reaction with 1,3-butadiene; -1.783; -1.134; 19.2
- C=CCOC(=O)CN(C)C + hydrogen bromide (Br) → CN(C)CC(=O)OCCCBr: addition of hydrogen bromide to the C=C bond; -0.798; -0.306; 5.2
- C=CCOC(=O)COC + water (O) → COCC(=O)OCC(C)O: addition of water to the C=C bond; -0.607; -0.093; 1.6
- C=CCOC(=O)COC + chlorine (ClCl) → C=CCOC(=O)COCCl + hydrogen chloride (Cl): chlorination of a saturated carbon; -1.406; -1.377; 23.3
- C=CCOC(=O)COC + methane (C) → ethylene (C=C) + CCOC(=O)COC: exchange of groups with methane; 0.145; 0.103; -1.7
- C=CCOC(=O)COC + hydrogen chloride (Cl) → COCC(=O)OCC(C)Cl: addition of hydrogen chloride to the C=C bond; -0.781; -0.309; 5.2
- C=CCOC(=O)COC + water (O) → COCC(=O)OCCCO: addition of water to the C=C bond; -0.410; 0.073; -1.2
- C=CCOC(=O)COC + hydrogen ([H][H]) → CCCOC(=O)COC: hydrogenation of the C=C bond; -1.375; -1.002; 16.9
- C=CCOC(=O)COC + hydrogen bromide (Br) → COCC(=O)OCC(C)Br: addition of hydrogen bromide to the C=C bond; -0.861; -0.376; 6.4
- C=CCOC(=O)COC + hydrogen chloride (Cl) → COCC(=O)OCCCCl: addition of hydrogen chloride to the C=C bond; -0.707; -0.229; 3.9
- C=CCOC(=O)COc1ccccc1 + hydrogen ([H][H]) → CCCOC(=O)COc1ccccc1: hydrogenation of the C=C bond; -1.404; -1.013; 17.1
- C=CCOC(=O)COc1ccccc1 + chlorine (ClCl) → C=CCOC(=O)COc1cccc(Cl)c1 + hydrogen chloride (Cl): chlorination of the aromatic ring; -1.272; -1.237; 20.9
- C=CCOC(=O)COc1ccccc1 + nitric acid (O[N+](=O)[O-]) → C=CCOC(=O)COc1ccccc1[N+](=O)[O-] + water (O): nitration of the aromatic ring with nitric acid; -1.060; -1.000; 16.9
- C=CCOC(=O)COc1ccccc1 + water (O) → O=C(COc1ccccc1)OCCCO: addition of water to the C=C bond; -0.439; 0.069; -1.2
- C=CCOC(=O)COc1ccccc1 + bromine (BrBr) → O=C(COc1ccccc1)OCC(Br)CBr: addition of bromine to the C=C bond; -1.239; -0.707; 12.0
- C=CCOC(=O)COc1ccccc1 + water (O) → allyl alcohol (C=CCO) + O=C(O)COc1ccccc1: hydrolysis of the C(=O)-O bond; 0.219; 0.125; -2.1
- C=CCOC(=O)COc1ccccc1 + hydrogen bromide (Br) → O=C(COc1ccccc1)OCCCBr: addition of hydrogen bromide to the C=C bond; -0.850; -0.342; 5.8
- C=CCOC(=O)COc1ccccc1 + hydrogen chloride (Cl) → O=C(COc1ccccc1)OCCCCl: addition of hydrogen chloride to the C=C bond; -0.775; -0.278; 4.7
- C=CCOC(=O)C[SiH3] + water (O) → allyl alcohol (C=CCO) + O=C(O)C[SiH3]: hydrolysis of the C(=O)-O bond; 0.199; 0.153; -2.6
- C=CCOC(=O)C[SiH3] + chlorine (ClCl) → C=CC(Cl)OC(=O)C[SiH3] + hydrogen chloride (Cl): chlorination of a saturated carbon; -1.300; -1.252; 21.2
- C=CCOC(=O)C[SiH3] + 1,3-butadiene (C=CC=C) → O=C(C[SiH3])OCC1CC=CCC1: Diels-Alder reaction with 1,3-butadiene; -1.795; -1.129; 19.1
- C=CCOC(=O)C[SiH3] + methane (C) → ethylene (C=C) + CCOC(=O)C[SiH3]: exchange of groups with methane; 0.144; 0.117; -2.0
- C=CCOC(=O)C[SiH3] + hydrogen chloride (Cl) → O=C(C[SiH3])OCCCCl: addition of hydrogen chloride to the C=C bond; -0.727; -0.237; 4.0
- C=CCOC(=O)C[SiH3] + chlorine (ClCl) → C=CCOC(=O)C([SiH3])Cl + hydrogen chloride (Cl): chlorination of a saturated carbon; -0.992; -0.948; 16.0
- C=CCOC(=O)C[SiH3] + water (O) → CC(O)COC(=O)C[SiH3]: addition of water to the C=C bond; -0.640; -0.098; 1.7
- C=CCOC(=O)C[SiH3] + hydrogen chloride (Cl) → CC(Cl)COC(=O)C[SiH3]: addition of hydrogen chloride to the C=C bond; -0.788; -0.299; 5.1
- C=CCOC(=O)Cc1ccc(C(F)(F)F)cc1 + hydrogen chloride (Cl) → CC(Cl)COC(=O)Cc1ccc(C(F)(F)F)cc1: addition of hydrogen chloride to the C=C bond; -0.779; -0.299; 5.0
- C=CCOC(=O)Cc1ccc(C(F)(F)F)cc1 + nitric acid (O[N+](=O)[O-]) → C=CCOC(=O)Cc1ccc(C(F)(F)F)cc1[N+](=O)[O-] + water (O): nitration of the aromatic ring with nitric acid; -1.169; -1.087; 18.4
- C=CCOC(=O)Cc1ccc(C(F)(F)F)cc1 + nitric acid (O[N+](=O)[O-]) → C=CCOC(=O)Cc1ccc(C(F)(F)F)c([N+](=O)[O-])c1 + water (O): nitration of the aromatic ring with nitric acid; -0.939; -0.863; 14.6
- C=CCOC(=O)Cc1ccc(C(F)(F)F)cc1 + water (O) → CC(O)COC(=O)Cc1ccc(C(F)(F)F)cc1: addition of water to the C=C bond; -0.600; -0.113; 1.9
- C=CCOC(=O)Cc1ccc(C(F)(F)F)cc1 + bromine (BrBr) → O=C(Cc1ccc(C(F)(F)F)cc1)OCC(Br)CBr: addition of bromine to the C=C bond; -1.300; -0.752; 12.7
- C=CCOC(=O)Cc1ccc(C(F)(F)F)cc1 + methane (C) → C=CCOC=O + CCc1ccc(C(F)(F)F)cc1: exchange of groups with methane; 0.387; 0.245; -4.1
- C=CCOC(=O)Cc1ccc(C(F)(F)F)cc1 + chlorine (ClCl) → C=CC(Cl)OC(=O)Cc1ccc(C(F)(F)F)cc1 + hydrogen chloride (Cl): chlorination of a saturated carbon; -1.263; -1.233; 20.8
- C=CCOC(=O)Cc1ccc(C(F)(F)F)cc1 + hydrogen chloride (Cl) → O=C(Cc1ccc(C(F)(F)F)cc1)OCCCCl: addition of hydrogen chloride to the C=C bond; -0.711; -0.224; 3.8